Isomers (calculated, gas phase, 298.15 K, machine-learned potential, ±0.2 kcal/mol)

C8H7F:

isomer: ΔH relative to the lowest isomer listed (kcal/mol)
C#C[C@H]1C=C[C@H](F)C=C1: 0.0
C#C[C@H]1C=C[C@@H](F)C=C1: 0.2

C13H11NO2:

C=C/C=C(\CO)C(=O)c1ccc(C#N)cc1: 0.0
C=C/C=C(/CO)C(=O)c1ccc(C#N)cc1: 1.4

C8H11FO:

O=C1[C@@H](F)CC[C@@H]1C1CC1: 0.0
O=C1[C@H](C2CC2)CC[C@@H]1F: 0.3